Enthalpies of isomers of C3H4F2O2 (computed, gas phase, 298.15 K, ±0.7 kJ/mol)

isomer	relative enthalpy (kJ/mol)
O[C@H]1O[C@H]1C(F)F	0.0
O[C@H]1O[C@@H]1C(F)F	0.9